## Vibrations of CC(=O)CCl, C3H5ClO (calculated, gas phase, harmonic)

Frequencies (harmonic, cm-1): 39, 155, 221, 391, 470, 518, 745, 831, 851, 1009, 1046, 1192, 1260, 1288, 1401, 1458, 1469, 1481, 1776, 3053, 3085, 3124, 3169, 3172
Zero-point energy: 47.5 kcal/mol
Entropy at 298.15 K (vibrations below 60 cm^-1 counted as 60): 327.6 J/(mol K)
Rotational constants (GHz): 8.255, 2.431, 1.969